Bond lengths and angles (calculated, isolated molecules, atoms numbered as in the SMILES, hydrogens last):

**CC(=O)Oc1ccnc(S)n1**

bond	length (Å)
C1-C2	1.495
C2=O3	1.196
C2-O4	1.372
O4-C5	1.372
C5:C6	1.390
C6:C7	1.383
C7:N8	1.337
N8:C9	1.330
C9-S10	1.753
C9:N11	1.337
N11:C5	1.316

angle	value (degrees)
C1-C2-O3	126.7
C1-C2-O4	109.4
O3-C2-O4	123.9
C2-O4-C5	120.0
O4-C5-C6	123.1
O4-C5-N11	113.4
C6-C5-N11	123.5
C5-C6-C7	115.1
C6-C7-N8	123.4
C7-N8-C9	115.1
N8-C9-S10	118.8
N8-C9-N11	127.0
S10-C9-N11	114.2
C9-N11-C5	115.8

**C=CC/C(=N/O)c1ccc(C#N)cc1**

bond	length (Å)
C1=C2	1.331
C2-C3	1.501
C3-C4	1.507
C4=N5	1.281
N5-O6	1.401
C4-C7	1.483
C7:C8	1.396
C8:C9	1.385
C9:C10	1.396
C10-C11	1.435
C11#N12	1.158
C10:C13	1.395
C13:C14	1.387
C14:C7	1.395

angle	value (degrees)
C1-C2-C3	124.1
C2-C3-C4	111.4
C3-C4-N5	115.6
C3-C4-C7	118.7
N5-C4-C7	125.6
C4-N5-O6	112.7
C4-C7-C8	121.1
C4-C7-C14	119.6
C8-C7-C14	119.3
C7-C8-C9	120.5
C8-C9-C10	119.8
C9-C10-C11	120.0
C9-C10-C13	120.2
C11-C10-C13	119.8